Conformers of CSBCOc1ccccc1 (calculated, isolated molecules, atoms numbered as in the SMILES, hydrogens last, ±0.4 kJ/mol)

conformer: shape | energy above the lowest (kJ/mol)
1: C1-S2-B3-C4 -175°; S2-B3-C4-O5 -162°; B3-C4-O5-C6 64°; C4-O5-C6-C7 7° | 0.00
2: C1-S2-B3-C4 -176°; S2-B3-C4-O5 -163°; B3-C4-O5-C6 65°; C4-O5-C6-C7 -173° | 0.32
3: C1-S2-B3-C4 -176°; S2-B3-C4-O5 -163°; B3-C4-O5-C6 65°; C4-O5-C6-C7 -175° | 0.42
4: C1-S2-B3-C4 175°; S2-B3-C4-O5 158°; B3-C4-O5-C6 177°; C4-O5-C6-C7 -1° | 1.04